Distorted molecules, calculated positions (Å) and forces (meV/Å, ±9). Atoms in the order of the SMILES, hydrogens last

# O=C(/C=C/CO)c1ccc([N+](=O)[O-])cc1

Energy above the relaxed shape: 9935 meV

atom x y z Fx Fy Fz
O1 -2.542 -0.303 -0.617 5927 1175 3979
C2 -1.296 -0.072 0.064 -6048 -1408 -7193
C3 -1.169 0.175 1.407 -3494 -2403 5055
C4 -2.186 -0.274 2.333 4483 2943 -3305
C5 -2.168 -0.055 3.736 -691 -4531 1879
O6 -0.913 0.181 4.153 2646 1270 1778
C7 -0.119 -0.067 -0.849 201 -52 4469
C8 1.129 -0.203 -0.251 -329 3553 -16660
C9 2.267 -0.105 -1.336 -4869 -115 1598
C10 1.986 0.123 -2.732 2581 -738 8929
N11 3.086 0.223 -3.578 4475 -5098 29531
O12 3.004 0.301 -4.566 -4358 4370 -34894
O13 4.145 -0.099 -3.035 2256 235 2203
C14 0.705 0.237 -2.962 5827 2267 -14347
C15 -0.204 0.166 -2.174 -13516 432 3444
H16 -0.255 0.284 1.906 1346 875 97
H17 -3.053 -0.611 1.973 -3298 -1293 -1716
H18 -2.469 -1.143 4.227 -139 2458 -993
H19 -2.884 0.683 3.986 -957 772 531
H20 -0.868 0.242 5.124 -105 0 -868
H21 1.344 -0.455 0.572 2814 -3135 11328
H22 3.103 -0.364 -0.825 3131 -273 204
H23 0.587 0.481 -4.177 -470 -602 3100
H24 -1.303 0.367 -2.670 2587 -701 1849

# CC#CCNC(=O)[C@H](N)OC(C)=O

Energy above the relaxed shape: 2660 meV

atom x y z Fx Fy Fz
C1 4.011 2.288 -2.056 -1540 709 2899
C2 2.863 1.387 -1.957 7377 6227 -601
C3 2.079 0.574 -1.965 -10117 -9049 1076
C4 0.794 -0.509 -1.754 5784 2802 -3555
N5 0.488 -0.624 -0.412 317 88 -970
C6 -0.338 -1.616 -0.180 -55 2066 6547
O7 -0.733 -2.457 -0.871 -1324 -3218 -3612
C8 -0.781 -1.595 1.350 -2100 -165 -2896
N9 -1.110 -2.884 1.658 -2827 -2876 2535
O10 -2.045 -0.741 1.344 212 1333 767
C11 -1.881 0.602 1.601 4119 -1808 -1493
C12 -3.080 1.353 1.701 -5002 -6079 -353
O13 -0.748 1.096 1.624 -1362 -430 277
H14 4.356 2.386 -3.028 555 282 -1796
H15 4.819 1.929 -1.403 -250 278 -215
H16 3.595 3.256 -1.658 1058 -583 -523
H17 0.075 -0.134 -2.467 -719 -61 281
H18 1.266 -1.419 -2.178 -784 247 493
H19 0.505 0.153 0.201 -23 707 612
H20 -0.104 -1.179 2.016 1136 953 1108
H21 -1.669 -3.431 0.948 1156 1405 729
H22 -1.675 -2.980 2.590 1676 397 -2247
H23 -3.858 0.980 0.903 1637 731 1182
H24 -2.995 2.315 1.655 803 5511 -101
H25 -3.601 1.003 2.613 273 532 -147

# Cl[C@H]1CC[C@@H]1Cc1ccccc1

Energy above the relaxed shape: 4349 meV

atom x y z Fx Fy Fz
Cl1 -3.527 -0.755 0.477 81 -276 -446
C2 -2.035 -0.582 -0.493 -1108 3925 4567
C3 -1.985 -0.445 -1.858 -3281 -710 -7955
C4 -0.934 0.669 -1.931 606 -7580 7588
C5 -1.426 0.846 -0.411 -2942 3813 -877
C6 -0.507 1.412 0.685 2124 -929 -6359
C7 0.691 0.491 0.663 -2949 -773 5310
C8 0.607 -0.526 1.683 -2997 1460 -218
C9 1.674 -1.308 1.864 1482 -5571 3368
C10 2.898 -1.214 1.157 -4223 3015 646
C11 2.952 -0.095 0.349 2881 -3980 766
C12 1.897 0.651 0.163 -1072 5461 -5834
H13 -1.351 -1.189 -0.102 2476 -3000 1584
H14 -1.799 -1.329 -2.447 562 -588 -76
H15 -3.015 -0.212 -2.317 1348 488 856
H16 -0.994 1.352 -2.570 -384 5674 -5053
H17 0.012 0.073 -1.883 -288 1118 -420
H18 -2.398 1.639 -0.545 2322 -2141 493
H19 -0.918 1.394 1.579 -2027 96 4124
H20 -0.282 2.423 0.339 197 -38 349
H21 -0.376 -0.640 2.318 2113 125 -1367
H22 1.548 -2.283 2.719 486 3017 -2574
H23 3.654 -1.835 1.350 2776 -2244 477
H24 3.787 -0.030 -0.262 1549 729 -944
H25 1.935 1.417 -0.735 263 -1089 1995

# C[Si](C)(C)c1ccc(F)cc1

Energy above the relaxed shape: 5907 meV

atom x y z Fx Fy Fz
C1 -0.286 -2.169 1.392 1641 -1075 -1080
Si2 0.628 -0.918 0.402 2918 -4229 -3175
C3 2.318 -0.390 1.040 2641 -8140 -13532
C4 0.999 -2.043 -1.311 -2617 6470 298
C5 -0.280 0.473 -0.134 985 2223 -789
C6 -1.378 0.745 0.535 -8239 216 3818
C7 -2.214 1.922 0.373 -2075 -1532 -886
C8 -1.842 2.662 -0.701 69 5703 1061
F9 -2.482 3.970 -0.835 109 -2356 -237
C10 -0.584 2.722 -1.247 -1245 -10535 6011
C11 0.204 1.535 -0.906 1222 524 -3972
H12 -1.252 -2.471 1.124 -1234 -500 -1459
H13 -0.519 -1.746 2.265 -506 1657 4055
H14 0.301 -3.074 1.624 -53 470 -324
H15 2.286 -0.043 1.848 230 5433 11961
H16 2.995 0.120 0.238 -1646 -291 1577
H17 2.938 -1.483 1.027 -1660 2661 591
H18 1.439 -1.310 -2.022 573 -468 436
H19 0.030 -2.106 -1.814 -54 -1166 433
H20 1.597 -2.822 -1.143 1887 -3358 328
H21 -2.068 0.018 1.195 2526 967 -1161
H22 -3.352 2.104 0.703 3027 -741 -119
H23 -0.246 3.374 -1.795 3134 6699 -5625
H24 1.126 1.224 -1.598 -1631 1370 1789

# C=C[C@H](S/C=C/Cc1ccccc1)[C@H]1CO1

Energy above the relaxed shape: 2046 meV

atom x y z Fx Fy Fz
C1 0.971 0.343 2.486 2185 -621 -3668
C2 1.509 1.381 1.775 935 -5223 -192
C3 2.532 1.093 0.678 -1404 2101 157
S4 1.854 1.922 -0.944 3055 707 1582
C5 0.449 1.065 -1.114 -741 -570 4389
C6 -0.005 0.723 -2.245 -3699 -1875 -4732
C7 -1.443 0.039 -2.437 3295 988 -4199
C8 -2.064 -0.313 -1.229 -1956 -556 1976
C9 -2.929 0.577 -0.641 -2433 902 1705
C10 -3.648 0.333 0.542 2883 -3192 656
C11 -3.294 -0.886 1.275 -1394 2233 -1297
C12 -2.439 -1.773 0.700 66 -1163 -819
C13 -1.941 -1.506 -0.579 3552 -2595 -340
C14 2.828 -0.329 0.457 -440 -740 -2474
C15 4.185 -0.714 0.011 -1059 -2043 -2449
O16 3.769 -0.978 1.276 -863 -590 2652
H17 0.281 0.539 3.191 -2121 550 2451
H18 1.114 -0.748 2.199 63 1652 487
H19 1.298 2.331 2.043 -535 2956 578
H20 3.426 1.674 0.892 185 -28 -132
H21 -0.098 0.787 -0.181 322 434 -716
H22 0.531 0.877 -3.186 -102 114 363
H23 -2.069 0.662 -3.123 376 65 921
H24 -1.221 -0.796 -3.140 -169 -73 828
H25 -3.241 1.463 -1.126 260 920 -741
H26 -4.292 0.998 1.033 -844 992 39
H27 -3.828 -1.142 2.159 -139 24 707
H28 -2.262 -2.767 1.128 39 607 -34
H29 -1.149 -2.255 -1.020 -1807 1267 769
H30 1.962 -0.893 -0.022 1199 267 1140
H31 4.302 -1.621 -0.642 -155 972 563
H32 4.918 0.002 -0.107 1444 1516 -168

# N#CC[C@H]1C=C(c2ccc([N+](=O)[O-])cc2)C1

Energy above the relaxed shape: 3135 meV

atom x y z Fx Fy Fz
N1 4.453 -2.568 -2.412 -3839 4961 10514
C2 4.019 -2.008 -1.220 8504 -10872 -21954
C3 3.599 -1.476 -0.191 -4059 5094 10216
C4 2.816 -0.203 -0.502 -434 586 276
C5 1.497 -0.392 -1.215 -9 -80 -55
C6 0.767 0.097 -0.194 36 10 11
C7 -0.651 0.330 0.036 4 8 -7
C8 -1.079 0.877 1.248 45 4 24
C9 -2.426 1.106 1.489 -42 13 1
C10 -3.337 0.781 0.496 33 -21 0
N11 -4.764 1.017 0.741 -28 9 -18
O12 -5.545 0.742 -0.158 9 -8 -4
O13 -5.085 1.475 1.827 10 7 20
C14 -2.946 0.235 -0.721 -53 11 17
C15 -1.600 0.012 -0.943 17 -18 -28
C16 1.974 0.360 0.686 -23 29 38
H17 4.447 -1.260 0.457 -10 228 505
H18 2.955 -2.189 0.325 -234 83 456
H19 3.474 0.535 -0.962 48 -70 -2
H20 1.259 -0.780 -2.197 21 14 26
H21 -0.350 1.126 2.008 -12 -6 -11
H22 -2.777 1.526 2.418 9 -7 -15
H23 -3.694 -0.003 -1.461 15 4 7
H24 -1.276 -0.414 -1.882 -1 7 4
H25 2.030 -0.238 1.598 6 8 -21
H26 2.166 1.405 0.929 -9 6 -2